## Bonds broken and formed (calculated, gas phase, 298.15 K, bond dissociation enthalpies in kJ/mol, from a machine-learned potential, ±3 kJ/mol)

Fc1nc(Cl)cc(-c2ccccc2)n1 + Cl (hydrogen chloride) -> Fc1nc(Cl)cc(Cl)n1 + c1ccccc1 (benzene): ΔH 61 kJ/mol
  broken: C-C in Fc1nc(Cl)cc(-c2ccccc2)n1 489, Cl-H in Cl (hydrogen chloride) 431
  formed: C-Cl in Fc1nc(Cl)cc(Cl)n1 388, C-H in c1ccccc1 (benzene) 471

N#Cc1nc(CN)cc([N+](=O)[O-])n1 + ClCl (chlorine) -> N#Cc1nc(Cl)cc([N+](=O)[O-])n1 + NCCl: ΔH -84 kJ/mol
  broken: C-C in N#Cc1nc(CN)cc([N+](=O)[O-])n1 405, Cl-Cl in ClCl (chlorine) 242
  formed: C-Cl in N#Cc1nc(Cl)cc([N+](=O)[O-])n1 388, C-Cl in NCCl 343

N#Cc1nc(F)cc(Cl)n1 + [H][H] (hydrogen) -> Cl (hydrogen chloride) + N#Cc1nccc(F)n1: ΔH -65 kJ/mol
  broken: Cl-C in N#Cc1nc(F)cc(Cl)n1 389, H-H in [H][H] (hydrogen) 435
  formed: Cl-H in Cl (hydrogen chloride) 431, C-H in N#Cc1nccc(F)n1 458